Computed geometry and vibrations (gas phase, Å, at the energy minimum)

NCC(=O)NCc1ccc(N)cc1, C9H13N3O:

Harmonic vibrations (cm^-1): 24, 33, 55, 110, 122, 191, 220, 244, 263, 272, 338, 391, 412, 417, 490, 507, 543, 592, 641, 649, 655, 666, 732, 794, 831, 840, 844, 864, 873, 953, 961, 987, 1022, 1035, 1088, 1100, 1111, 1143, 1176, 1199, 1242, 1255, 1289, 1304, 1329, 1349, 1361, 1389, 1399, 1474, 1481, 1487, 1559, 1566, 1634, 1657, 1666, 1674, 1739, 3050, 3064, 3103, 3121, 3162, 3170, 3180, 3189, 3523, 3565, 3595, 3611, 3667
Zero-point energy: 575.6 kJ/mol
Entropy at 298.15 K (vibrations below 60 cm^-1 counted as 60): 470.1 J/(mol K)
Rotational constants (GHz): 1.664, 0.366, 0.361

26
NCC(=O)NCc1ccc(N)cc1 C9H13N3O
N -3.2223 0.7184 -1.8860
C -3.2853 -0.6842 -1.4812
C -2.3541 -1.0107 -0.3227
O -2.0737 -2.1693 -0.0533
N -1.9175 0.0592 0.3689
C -0.9872 -0.0645 1.4761
C 0.4526 0.0668 1.0548
C 1.1845 1.2179 1.3260
C 2.5077 1.3442 0.9178
C 3.1309 0.3083 0.2244
N 4.4432 0.4462 -0.2390
C 2.3989 -0.8496 -0.0542
C 1.0805 -0.9676 0.3575
H -4.0779 0.9971 -2.3423
H -2.4737 0.8640 -2.5492
H -3.0553 -1.3972 -2.2742
H -4.2939 -0.9055 -1.1329
H -2.1648 0.9602 -0.0089
H -1.2300 0.6988 2.2146
H -1.1629 -1.0420 1.9215
H 0.7202 2.0308 1.8708
H 3.0597 2.2487 1.1390
H 5.0019 1.0880 0.2982
H 4.9243 -0.4282 -0.3700
H 2.8714 -1.6606 -0.5937
H 0.5226 -1.8690 0.1381

C=C(/C=C/c1ccc(Cl)cc1)c1cccs1, C14H11ClS:

Harmonic vibrations (cm^-1): 14, 31, 42, 71, 118, 138, 165, 197, 206, 260, 320, 351, 391, 412, 427, 469, 497, 542, 569, 583, 626, 644, 687, 707, 711, 719, 728, 768, 833, 835, 854, 863, 872, 885, 908, 921, 962, 980, 988, 998, 1032, 1051, 1084, 1108, 1122, 1125, 1199, 1231, 1256, 1284, 1318, 1327, 1346, 1353, 1381, 1431, 1443, 1480, 1531, 1564, 1612, 1637, 1646, 1680, 3151, 3158, 3170, 3181, 3195, 3213, 3213, 3214, 3227, 3247, 3255
Zero-point energy: 536.9 kJ/mol
Entropy at 298.15 K (vibrations below 60 cm^-1 counted as 60): 507.0 J/(mol K)
Rotational constants (GHz): 1.290, 0.146, 0.135

27
C=C(/C=C/c1ccc(Cl)cc1)c1cccs1 C14H11ClS
C 0.3153 1.0485 -3.3551
C 0.3994 1.0163 -2.0114
C -0.2696 -0.0503 -1.2692
C -0.0871 -0.3287 0.0324
C -0.7215 -1.4170 0.7763
C -0.3070 -1.6617 2.0888
C -0.8589 -2.6863 2.8463
C -1.8463 -3.4810 2.2843
Cl -2.5442 -4.7630 3.2130
C -2.2864 -3.2598 0.9838
C -1.7261 -2.2332 0.2411
C 1.1764 2.0361 -1.2878
C 0.8330 2.7586 -0.1733
C 1.8247 3.7026 0.2029
C 2.9121 3.6738 -0.6241
S 2.7305 2.5064 -1.8589
H -0.2363 0.2884 -3.8904
H 0.7898 1.8304 -3.9299
H -0.9307 -0.6683 -1.8657
H 0.6077 0.2793 0.5988
H 0.4661 -1.0407 2.5217
H -0.5299 -2.8702 3.8580
H -3.0606 -3.8868 0.5672
H -2.0837 -2.0668 -0.7649
H -0.1082 2.6317 0.3394
H 1.7348 4.3716 1.0443
H 3.8067 4.2700 -0.5677

CC(=O)NCOC(=O)[C@@H](O)C(N)=O, C6H10N2O5:

Harmonic vibrations (cm^-1): 40, 48, 54, 78, 89, 93, 134, 189, 235, 276, 329, 335, 348, 416, 453, 466, 494, 519, 553, 572, 607, 658, 670, 694, 718, 788, 874, 910, 941, 1001, 1008, 1062, 1104, 1120, 1161, 1176, 1209, 1246, 1290, 1342, 1357, 1404, 1409, 1441, 1449, 1478, 1488, 1495, 1545, 1625, 1753, 1767, 1826, 3041, 3057, 3121, 3135, 3166, 3193, 3572, 3641, 3664, 3711
Zero-point energy: 470.4 kJ/mol
Entropy at 298.15 K (vibrations below 60 cm^-1 counted as 60): 491.9 J/(mol K)
Rotational constants (GHz): 1.236, 0.574, 0.473

23
CC(=O)NCOC(=O)[C@@H](O)C(N)=O C6H10N2O5
C 2.4404 -0.6600 -1.7654
C 0.9367 -0.6381 -1.7928
O 0.2989 0.1982 -2.4074
N 0.3179 -1.6127 -1.0583
C -1.0958 -1.5873 -0.8905
O -1.5337 -0.4767 -0.0876
C -1.0992 -0.4972 1.1919
O -0.5219 -1.4202 1.6925
C -1.3987 0.8446 1.8389
O -1.4234 0.7543 3.2179
C -0.3178 1.8630 1.4140
N -0.1171 2.0402 0.0986
O 0.2834 2.4587 2.2901
H 2.8400 -1.6333 -1.4915
H 2.8116 -0.3671 -2.7424
H 2.7810 0.0761 -1.0375
H 0.8567 -2.1210 -0.3790
H -1.4169 -2.5136 -0.4259
H -1.5786 -1.4264 -1.8465
H -2.3577 1.1915 1.4435
H -0.7328 1.3637 3.5227
H -0.5583 1.4646 -0.5996
H 0.5851 2.6985 -0.1859

C=C[C@@H](CF)N/C=C/Cc1ccccc1, C13H16FN:

Harmonic vibrations (cm^-1): 19, 26, 33, 76, 93, 99, 140, 187, 200, 237, 273, 297, 334, 378, 385, 411, 419, 476, 552, 585, 626, 634, 666, 710, 740, 757, 787, 831, 862, 876, 904, 931, 946, 952, 963, 984, 990, 1004, 1018, 1019, 1050, 1090, 1099, 1106, 1140, 1171, 1183, 1198, 1207, 1219, 1239, 1278, 1290, 1311, 1326, 1331, 1335, 1345, 1366, 1384, 1418, 1464, 1476, 1488, 1507, 1521, 1531, 1631, 1652, 1692, 1726, 3015, 3040, 3053, 3072, 3135, 3139, 3160, 3162, 3166, 3175, 3176, 3185, 3193, 3204, 3233, 3601
Zero-point energy: 687.3 kJ/mol
Entropy at 298.15 K (vibrations below 60 cm^-1 counted as 60): 512.6 J/(mol K)
Rotational constants (GHz): 1.439, 0.245, 0.222

31
C=C[C@@H](CF)N/C=C/Cc1ccccc1 C13H16FN
C 1.4125 1.4465 -1.7475
C 0.4488 0.9067 -2.4892
C -0.9994 1.3108 -2.4120
C -1.4815 1.8865 -3.7264
F -1.4326 0.8951 -4.7042
N -1.8837 0.2159 -2.0585
C -1.8020 -0.3715 -0.8007
C -1.2258 0.1360 0.2956
C -1.2696 -0.5584 1.6212
C 0.0951 -0.8978 2.1827
C 0.3015 -0.9145 3.5621
C 1.5378 -1.2588 4.0966
C 2.5934 -1.5888 3.2535
C 2.4008 -1.5691 1.8766
C 1.1616 -1.2248 1.3459
H 2.4410 1.1281 -1.8371
H 1.1971 2.2241 -1.0253
H 0.6805 0.1209 -3.1997
H -1.1128 2.0999 -1.6628
H -2.5168 2.2118 -3.6453
H -0.8430 2.7049 -4.0531
H -2.0060 -0.4433 -2.8102
H -2.3210 -1.3208 -0.7378
H -0.6833 1.0718 0.2514
H -1.8539 -1.4780 1.5230
H -1.7935 0.0580 2.3565
H -0.5156 -0.6535 4.2232
H 1.6775 -1.2650 5.1687
H 3.5570 -1.8534 3.6655
H 3.2176 -1.8200 1.2138
H 1.0183 -1.1992 0.2737

C#Cc1cnc(SC)cn1, C7H6N2S:

Harmonic vibrations (cm^-1): 65, 81, 122, 167, 201, 222, 319, 403, 410, 425, 528, 553, 608, 638, 653, 673, 746, 782, 840, 924, 954, 983, 991, 1039, 1141, 1210, 1260, 1314, 1332, 1361, 1466, 1480, 1490, 1545, 1601, 2171, 3064, 3163, 3167, 3174, 3194, 3463
Zero-point energy: 298.6 kJ/mol
Entropy at 298.15 K (vibrations below 60 cm^-1 counted as 60): 404.8 J/(mol K)
Rotational constants (GHz): 4.233, 0.596, 0.524

16
C#Cc1cnc(SC)cn1 C7H6N2S
C 0.1621 -4.3402 -0.1236
C 0.0628 -3.1538 0.0702
C -0.0430 -1.7404 0.2617
C 0.2886 -0.8605 -0.7625
N 0.2033 0.4662 -0.6248
C -0.2184 0.9093 0.5530
S -0.3712 2.6256 0.8527
C 0.1650 3.2851 -0.7298
C -0.5554 0.0222 1.5933
N -0.4720 -1.2867 1.4573
H 0.2452 -5.3867 -0.2806
H 0.6309 -1.2355 -1.7171
H 0.0939 4.3656 -0.6349
H 1.1897 2.9933 -0.9360
H -0.4832 2.9348 -1.5267
H -0.8984 0.4018 2.5477

C=C[C@@H](F)O/C=C/[S@](C)=O, C6H9FO2S:

Harmonic vibrations (cm^-1): 49, 56, 87, 111, 134, 182, 234, 266, 276, 323, 357, 382, 422, 479, 592, 612, 692, 700, 784, 834, 932, 951, 966, 973, 979, 1009, 1033, 1073, 1118, 1184, 1217, 1251, 1310, 1328, 1346, 1372, 1378, 1453, 1471, 1481, 1667, 1708, 3042, 3060, 3150, 3153, 3159, 3193, 3214, 3220, 3250
Zero-point energy: 378.1 kJ/mol
Entropy at 298.15 K (vibrations below 60 cm^-1 counted as 60): 444.0 J/(mol K)
Rotational constants (GHz): 2.819, 0.460, 0.452

19
C=C[C@@H](F)O/C=C/[S@](C)=O C6H9FO2S
C -2.9573 -2.0574 1.1081
C -2.8304 -0.7827 0.7544
C -1.6251 -0.2802 0.0455
F -1.9809 0.1472 -1.2219
O -1.1107 0.7970 0.7575
C 0.1190 1.2477 0.3920
C 0.8067 0.9168 -0.7007
S 2.3806 1.6975 -0.9273
C 3.3590 0.1898 -0.8857
O 2.6885 2.4356 0.3190
H -3.8384 -2.4140 1.6194
H -2.1789 -2.7778 0.8956
H -3.5966 -0.0473 0.9597
H -0.8599 -1.0490 -0.0842
H 0.5267 1.9443 1.1103
H 0.4415 0.2985 -1.5075
H 3.2129 -0.2828 0.0831
H 4.3976 0.4821 -1.0201
H 3.0457 -0.4652 -1.6971